Computed geometry (isolated molecules, Å, at the energy minimum):

18
C7H7F2NO
C -1.9982 -0.5341 0.0427
C -2.4621 -0.1375 1.2799
H -3.5148 -0.1874 1.5110
F 2.0421 -0.0462 -3.2513
H -2.6782 -0.9007 -0.7142
C 1.8647 -0.5076 -0.9843
F 2.3627 1.6140 -1.8614
H 2.9345 -0.6860 -0.9174
H -1.8515 0.6496 3.1944
N -0.7014 -0.4950 -0.3125
C 1.6194 0.5009 -2.0808
H 0.5673 0.7205 2.5491
H 0.5791 0.7950 -2.1857
H 1.3365 -1.4269 -1.2250
C 0.1559 -0.0567 0.5873
C -0.1979 0.3741 1.8719
O 1.4738 -0.0052 0.2831
C -1.5319 0.3291 2.2133

Structure: FC(F)COc1ccccn1

14
C3H4F2N4O
H -1.4456 1.5033 -3.3013
N -1.2154 -0.0729 -0.6980
C 0.8934 -0.9308 0.7998
H 1.8520 -1.3802 1.0409
N -1.1301 1.0271 -2.4738
O 1.1305 -0.0822 -0.3198
C 0.0534 0.2498 -1.0235
F 1.3734 0.7405 2.3741
H 0.1603 -1.6977 0.5606
F 0.2305 -1.0119 3.0175
N 0.1529 0.9499 -2.1437
H -0.5086 0.4062 1.8248
C 0.4166 -0.1393 1.9949
N -1.9633 0.4381 -1.6524

Structure: FC(F)COc1nn[nH]n1

13
C3H3F2N3OS
C 0.8390 1.0821 -0.2654
N 1.2194 1.2731 0.9763
O 0.0042 0.1294 -0.6566
H -0.9909 -2.2007 -1.1336
C -0.4582 -0.7268 0.3828
S 2.2294 2.5428 0.9199
N 2.1291 2.7862 -0.7167
H -0.9772 -0.1587 1.1534
H 0.3758 -1.2670 0.8288
C -1.4106 -1.6962 -0.2653
F -1.7561 -2.6231 0.6620
N 1.3339 1.9153 -1.2372
F -2.5379 -1.0565 -0.6482

Structure: FC(F)COc1nnsn1